## Calculated electron affinities of radicals (gas phase, 298.15 K, from a machine-learned potential, ±0.5 kcal/mol)

| radical | anion | electron affinity (kcal/mol) |
| --- | --- | --- |
| CCOC(=S)[CH]C=O | CCOC(=S)[CH-]C=O | 68.7 |
| [CH2]C(=O)NBCC(F)F | [CH2-]C(=O)NBCC(F)F | 51.6 |
| CC(=O)[N]BCC(F)F | CC(=O)[N-]BCC(F)F | 77.1 |
| [CH2]C(=O)C(=O)C[N+](=O)[O-] | [CH2-]C(=O)C(=O)C[N+](=O)[O-] | 68.9 |